# Acidities (calculated, isolated molecules, 298.15 K, machine-learned potential, ±1.9 kJ/mol)

## Nc1nc(-c2ccccc2)c[nH]1

ion formed: atom; deprotonation enthalpy (kJ/mol)
Nc1nc(-c2ccccc2)c[n-]1: N; 1430
[NH-]c1nc(-c2ccccc2)c[nH]1: N; 1493

## N#CCC#CCN

N#C[CH-]C#CCN: C; 1463
N#CCC#CC[NH-]: N; 1615

## C=C(C)C(N)C(=O)O

C=C(C)C(N)C(=O)[O-]: O; 1416
C=C(C)[C-](N)C(=O)O: C; 1487